**Geometry of C#Cc1ccnc(CC)n1, C8H8N2 (calculated, gas phase, Å, at the energy minimum)**

18
C8H8N2
C 3.9011 0.4857 -0.9724
C 2.6973 0.4583 -0.9135
C 1.2633 0.4273 -0.8887
C 0.5343 0.4942 -2.0730
C -0.8444 0.4547 -1.9510
N -1.4601 0.3626 -0.7725
C -0.6704 0.3106 0.3082
C -1.3414 0.1612 1.6384
C -1.5207 -1.3163 1.9846
N 0.6662 0.3343 0.3059
H 4.9621 0.5092 -1.0085
H 1.0254 0.5727 -3.0301
H -1.4811 0.4996 -2.8252
H -0.7264 0.6484 2.3925
H -2.3100 0.6549 1.5940
H -2.1371 -1.8113 1.2353
H -0.5547 -1.8178 2.0224
H -2.0034 -1.4283 2.9536

Rotational constants (GHz): 2.505, 0.939, 0.724